## Electron affinities of radicals, computed (isolated molecules, 298.15 K, machine-learned potential, ±0.5 kcal/mol)

| radical | anion | electron affinity (kcal/mol) |
| --- | --- | --- |
| O=C1CCC(O)C[C]1O | O=C1CCC(O)C[C-]1O | 33.1 |
| O=C1[CH]CC(O)CC1O | O=C1[CH-]CC(O)CC1O | 50.0 |
| NC(=O)[CH]c1ncon1 | NC(=O)[CH-]c1ncon1 | 54.5 |
| [O]C1CCC(=O)C(O)C1 | O=C1CCC([O-])CC1O | 67.8 |
| [O]C1CC(O)CCC1=O | O=C1CCC(O)CC1[O-] | 68.5 |
| [NH]C(=O)Cc1ncon1 | [NH-]C(=O)Cc1ncon1 | 74.0 |